# Bond dissociation enthalpies of Sc1cc(C2CC2)ccn1, computed (isolated molecules, 298.15 K, machine-learned potential, ±0.5 kcal/mol)

{"bond": "C-S", "radicals_formed": "sulfanyl radical ([SH]) + [c]1cc(C2CC2)ccn1", "bond_dissociation_enthalpy_kcal_per_mol": 85.1}
{"bond": "C-C", "radicals_formed": "Sc1c[c]ccn1 + [CH]1CC1", "bond_dissociation_enthalpy_kcal_per_mol": 113.4}
{"bond": "S-H", "radicals_formed": "[S]c1cc(C2CC2)ccn1 + hydrogen atom ([H])", "bond_dissociation_enthalpy_kcal_per_mol": 86.1}
{"bond": "C-H", "radicals_formed": "Sc1[c]c(C2CC2)ccn1 + hydrogen atom ([H])", "bond_dissociation_enthalpy_kcal_per_mol": 113.0}
{"bond": "C-H", "radicals_formed": "Sc1cc([C]2CC2)ccn1 + hydrogen atom ([H])", "bond_dissociation_enthalpy_kcal_per_mol": 99.0}
{"bond": "C-H", "radicals_formed": "Sc1cc(C2[CH]C2)ccn1 + hydrogen atom ([H])", "bond_dissociation_enthalpy_kcal_per_mol": 108.6}
{"bond": "C-H", "radicals_formed": "Sc1cc(C2CC2)[c]cn1 + hydrogen atom ([H])", "bond_dissociation_enthalpy_kcal_per_mol": 113.6}
{"bond": "C-H", "radicals_formed": "Sc1cc(C2CC2)c[c]n1 + hydrogen atom ([H])", "bond_dissociation_enthalpy_kcal_per_mol": 107.9}